Computed enthalpies of isomers of C7H9NO2 (gas phase, 298.15 K, machine-learned potential, ±0.2 kcal/mol):

| isomer | relative enthalpy (kcal/mol) |
| --- | --- |
| N#CC/C=C\C(=O)CCO | 1.7 |
| N#CC/C=C/C(=O)CCO | 0.0 |